Acidities, computed (isolated molecules, 298.15 K, ±0.5 kcal/mol):

NC1CC(S)CCC1=O:

ion formed	atom	deprotonation enthalpy (kcal/mol)
NC1CC([S-])CCC1=O	S	342.5
NC1CC(S)C[CH-]C1=O	C	358.3
N[C-]1CC(S)CCC1=O	C	359.1

CC(S)CCC=O:

ion formed	atom	deprotonation enthalpy (kcal/mol)
CC([S-])CCC=O	S	345.7
CC(S)C[CH-]C=O	C	358.4